**Isomers, computed (isolated molecules, 298.15 K)**

C9H14O2S (±0.02 eV):

isomer,relative enthalpy (eV)
CC(C)c1scc(O)c1CCO,0.000
C=C[C@H]1C[C@H](SC)O[C@@H]1C(C)=O,0.806
CO[C@]12CC[C@H]1[C@@H](C(C)=O)CS2,0.875
C=C[C@H]1CC[C@@H]1C(=O)OCSC,1.100

C11H20N8O2 (±0.013 eV):

isomer,relative enthalpy (eV)
CO[C@]12NC[C@H]1[C@H](N)C[C@H]2N(CN)C(=O)Nc1nc[nH]n1,0.000
CO[C@]12NC[C@H]1[C@@H](N)C[C@H]2N(CN)C(=O)Nc1nc[nH]n1,0.142
CO[C@]12NC[C@H]1[C@H](N)C[C@@H]2N(CN)C(=O)Nc1nc[nH]n1,0.241

C6H11FO (±0.008 eV):

isomer,relative enthalpy (eV)
CC[C@H]1C[C@H](F)CO1,0.000
CC[C@H]1C[C@@H](F)CO1,0.021

C13H12O4 (±0.012 eV):

isomer,relative enthalpy (eV)
C=C/C=C(\Oc1ccccc1)C(=O)C(=O)OC,0.000
C=C/C=C(/Oc1ccccc1)C(=O)C(=O)OC,0.089

C8H14N2O2 (±0.01 eV):

isomer,relative enthalpy (eV)
CC(=O)N[C@H]1CCC[C@@H](C=O)N1,0.000
CC(=O)N[C@H]1CCC[C@H](C=O)N1,0.078

C10H21NOS2Si (±0.011 eV):

isomer,relative enthalpy (eV)
C=C[C@]1(S)CN([Si](C)(C)C)CC[C@H](O)S1,0.000
C=C[C@]1(S)CN([Si](C)(C)C)CC[C@@H](O)S1,0.083